**Conformers (computed, isolated molecules, atoms numbered as in the SMILES, hydrogens last, from a machine-learned potential, ±0.1 kcal/mol)**

**Cc1nncn1C(F)(F)/N=C/[C@@H]1CCCNC[C@@H](C=O)C1**

conformer,shape,energy above the lowest (kcal/mol)
1,C5-N6-C7-F8 9°; N6-C7-N10-C11 116°; N10-C11-C12-C13 2°; C17-C18-C19-O20 139°,0.00
2,C5-N6-C7-F8 118°; N6-C7-N10-C11 -175°; N10-C11-C12-C13 1°; C17-C18-C19-O20 139°,0.23
3,C5-N6-C7-F8 117°; N6-C7-N10-C11 -123°; N10-C11-C12-C13 139°; C17-C18-C19-O20 2°,0.70
4,C5-N6-C7-F8 35°; N6-C7-N10-C11 115°; N10-C11-C12-C13 144°; C17-C18-C19-O20 122°,0.79
5,C5-N6-C7-F8 27°; N6-C7-N10-C11 12°; N10-C11-C12-C13 125°; C17-C18-C19-O20 -2°,1.68

**Cc1nncn1C(F)(F)/N=C/[C@@H]1CCCNC[C@H](C=O)C1**

conformer,shape,energy above the lowest (kcal/mol)
1,C5-N6-C7-F8 133°; N6-C7-N10-C11 111°; N10-C11-C12-C13 -123°; C17-C18-C19-O20 1°,0.00
2,C5-N6-C7-F8 -7°; N6-C7-N10-C11 -117°; N10-C11-C12-C13 120°; C17-C18-C19-O20 125°,0.29
3,C5-N6-C7-F8 -131°; N6-C7-N10-C11 -117°; N10-C11-C12-C13 -110°; C17-C18-C19-O20 -123°,0.65
4,C5-N6-C7-F8 177°; N6-C7-N10-C11 109°; N10-C11-C12-C13 -164°; C17-C18-C19-O20 -24°,1.04
5,C5-N6-C7-F8 126°; N6-C7-N10-C11 117°; N10-C11-C12-C13 5°; C17-C18-C19-O20 -1°,1.45